Conformers, calculated (gas phase, atoms numbered as in the SMILES, hydrogens last, machine-learned potential, ±0.1 kcal/mol)

O=C(CC(=O)[N+](=O)[O-])C1CC1

| conformer | shape | ΔE (kcal/mol) |
| --- | --- | --- |
| 1 | O1-C2-C3-C4 -14°; C2-C3-C4-O5 114°; C3-C4-N6-O7 -12°; O1-C2-C9-C10 37° | 0.00 |
| 2 | O1-C2-C3-C4 148°; C2-C3-C4-O5 117°; C3-C4-N6-O7 -2°; O1-C2-C9-C10 17° | 1.74 |
| 3 | O1-C2-C3-C4 112°; C2-C3-C4-O5 1°; C3-C4-N6-O7 176°; O1-C2-C9-C10 33° | 1.88 |

CN(C=O)Cc1ccccc1

| conformer | shape | ΔE (kcal/mol) |
| --- | --- | --- |
| 1 | C1-N2-C3-O4 -174°; C1-N2-C5-C6 71°; N2-C5-C6-C7 65° | 0.00 |
| 2 | C1-N2-C3-O4 -173°; C1-N2-C5-C6 72°; N2-C5-C6-C7 71° | 0.02 |
| 3 | C1-N2-C3-O4 -1°; C1-N2-C5-C6 -66°; N2-C5-C6-C7 137° | 0.45 |
| 4 | C1-N2-C3-O4 176°; C1-N2-C5-C6 107°; N2-C5-C6-C7 137° | 2.99 |

Cc1nc(C)c(S(C)(=O)=O)cc1NC(=O)c1cccnc1

| conformer | shape | ΔE (kcal/mol) |
| --- | --- | --- |
| 1 | C4-C6-S7-C8 82°; C11-C12-N13-C14 29°; C12-N13-C14-O15 -2°; N13-C14-C16-C17 -159° | 0.00 |
| 2 | C4-C6-S7-C8 -70°; C11-C12-N13-C14 -16°; C12-N13-C14-O15 0°; N13-C14-C16-C17 160° | 0.19 |
| 3 | C4-C6-S7-C8 82°; C11-C12-N13-C14 27°; C12-N13-C14-O15 -2°; N13-C14-C16-C17 26° | 0.86 |
| 4 | C4-C6-S7-C8 176°; C11-C12-N13-C14 5°; C12-N13-C14-O15 2°; N13-C14-C16-C17 -157° | 1.01 |
| 5 | C4-C6-S7-C8 177°; C11-C12-N13-C14 9°; C12-N13-C14-O15 1°; N13-C14-C16-C17 28° | 1.87 |

O=C(NCBr)c1ccccc1

| conformer | shape | ΔE (kcal/mol) |
| --- | --- | --- |
| 1 | O1-C2-N3-C4 -13°; C2-N3-C4-Br5 -91°; O1-C2-C6-C7 153° | 0.00 |
| 2 | O1-C2-N3-C4 -148°; C2-N3-C4-Br5 72°; O1-C2-C6-C7 -134° | 3.20 |
| 3 | O1-C2-N3-C4 169°; C2-N3-C4-Br5 107°; O1-C2-C6-C7 -41° | 3.22 |
| 4 | O1-C2-N3-C4 -164°; C2-N3-C4-Br5 82°; O1-C2-C6-C7 85° | 4.22 |

C#CC[C@@H](C#N)CCC=C

| conformer | shape | ΔE (kcal/mol) |
| --- | --- | --- |
| 1 | C2-C3-C4-C5 173°; C3-C4-C7-C8 177°; C4-C7-C8-C9 -63°; C7-C8-C9-C10 116° | 0.00 |
| 2 | C2-C3-C4-C5 -65°; C3-C4-C7-C8 176°; C4-C7-C8-C9 -63°; C7-C8-C9-C10 114° | 0.62 |
| 3 | C2-C3-C4-C5 173°; C3-C4-C7-C8 176°; C4-C7-C8-C9 -179°; C7-C8-C9-C10 -119° | 0.78 |
| 4 | C2-C3-C4-C5 62°; C3-C4-C7-C8 179°; C4-C7-C8-C9 -61°; C7-C8-C9-C10 115° | 0.81 |
| 5 | C2-C3-C4-C5 173°; C3-C4-C7-C8 173°; C4-C7-C8-C9 -70°; C7-C8-C9-C10 -11° | 0.85 |

C=CCCOC(=O)OCc1ccccc1

| conformer | shape | ΔE (kcal/mol) |
| --- | --- | --- |
| 1 | C1-C2-C3-C4 -113°; C2-C3-C4-O5 -179°; C3-C4-O5-C6 83°; C4-O5-C6-O7 1°; O5-C6-O8-C9 -176° | 0.00 |
| 2 | C1-C2-C3-C4 110°; C2-C3-C4-O5 172°; C3-C4-O5-C6 81°; C4-O5-C6-O7 1°; O5-C6-O8-C9 177° | 0.01 |
| 3 | C1-C2-C3-C4 -120°; C2-C3-C4-O5 -64°; C3-C4-O5-C6 -179°; C4-O5-C6-O7 0°; O5-C6-O8-C9 -176° | 0.11 |
| 4 | C1-C2-C3-C4 118°; C2-C3-C4-O5 62°; C3-C4-O5-C6 -178°; C4-O5-C6-O7 -2°; O5-C6-O8-C9 -176° | 0.12 |
| 5 | C1-C2-C3-C4 -116°; C2-C3-C4-O5 -174°; C3-C4-O5-C6 -179°; C4-O5-C6-O7 0°; O5-C6-O8-C9 -176° | 0.23 |